Calculated geometry (isolated molecules, Å, at the energy minimum)

24
C8H12O4
H 1.4512 -1.8740 -0.5769
C -0.0350 2.2133 0.4512
H -0.1240 -1.9144 0.1926
H 0.8464 2.6452 0.0012
H 1.4587 -4.4723 -0.2894
C -0.4927 0.9014 -0.0512
H -0.2066 -4.5324 0.2614
C 0.3785 -1.9429 -0.7755
H 0.4210 -0.8006 -2.6039
O -1.4478 0.2857 0.3581
C 0.0993 -3.2744 -1.4345
H 0.2530 -5.3930 -1.2268
C -0.3572 4.1617 1.9916
O 0.3036 0.4702 -1.0452
H -1.1485 -0.8082 -1.7849
O -0.3641 -3.3412 -2.5524
C -0.0723 -0.7844 -1.6381
H 1.5710 4.1089 1.8109
H -0.3608 4.0826 3.0838
C -0.7232 2.8362 1.4079
H -1.6139 2.3557 1.7980
O 0.8638 4.6888 1.5209
H -1.1236 4.8920 1.7295
C 0.4232 -4.5041 -0.6282

Structure: CC(=O)CCOC(=O)/C=C/CO